# Enthalpies of isomers, calculated (gas phase, 298.15 K)

## C12H22Si2 (±3 kJ/mol)

| isomer | enthalpy above the lowest of these (kJ/mol) |
| --- | --- |
| C[Si](C)(C)c1ccc([Si](C)(C)C)cc1 | 9.3 |
| C[Si](C)(C)c1cccc([Si](C)(C)C)c1 | 8.7 |
| C[Si](C)(C)C[Si](C)(C)c1ccccc1 | 0.0 |

## C11H21N5OS (±1.2 kJ/mol)

| isomer | enthalpy above the lowest of these (kJ/mol) |
| --- | --- |
| NC[C@H]1CCCCC[C@@H](CONc2nnns2)C1 | 1.0 |
| NC[C@H]1CCCCC[C@H](CONc2nnns2)C1 | 0.0 |

## C10H11NO4S (±3 kJ/mol)

| isomer | enthalpy above the lowest of these (kJ/mol) |
| --- | --- |
| C=CCS(=O)(=O)c1ccc([N+](=O)[O-])c(C)c1 | 15.0 |
| C=Cc1ccc(S(C)(=O)=O)cc1C[N+](=O)[O-] | 0.0 |

## C10H8O3 (±2 kJ/mol)

| isomer | enthalpy above the lowest of these (kJ/mol) |
| --- | --- |
| C#C[C@H](O)/C=C/C(=O)c1ccco1 | 312.9 |
| C#CCC(=O)C(=O)Cc1ccco1 | 268.8 |
| C#CC(=O)CCC(=O)c1ccco1 | 246.8 |
| C#CCC(=O)CC(=O)c1ccco1 | 242.3 |
| c1coc([C@H]2O[C@@H]2c2ccco2)c1 | 239.3 |
| CC#CC(=O)CC(=O)c1ccco1 | 237.8 |
| C=C/C=C(/C(=O)C=O)c1ccco1 | 212.8 |
| O=CC(=O)CC(=O)c1ccccc1 | 54.6 |
| O=CCC(=O)c1cccc(C=O)c1 | 47.0 |
| COc1cc(=O)c2ccccc2o1 | 34.2 |
| O=c1cc(CO)oc2ccccc12 | 24.6 |
| O=C=C(Cc1ccccc1)C(=O)O | 0.0 |